Vibrations (calculated, gas phase, harmonic):

**C1CC[C@@H]2NSC[C@H]2OC1, C7H13NOS**

Harmonic vibrations (cm^-1): 82, 127, 181, 192, 280, 308, 332, 362, 421, 452, 525, 567, 619, 734, 743, 787, 814, 863, 907, 928, 939, 977, 1013, 1034, 1050, 1100, 1104, 1128, 1152, 1160, 1181, 1219, 1231, 1255, 1277, 1291, 1308, 1331, 1367, 1373, 1392, 1400, 1404, 1418, 1426, 1490, 1494, 1496, 1503, 1516, 2993, 3002, 3004, 3035, 3038, 3039, 3072, 3078, 3087, 3087, 3100, 3138, 3468
Zero-point energy: 529 kJ/mol
Entropy at 298.15 K (vibrations below 60 cm^-1 counted as 60): 390.9 J/(mol K)
Rotational constants (GHz): 2.291, 0.848, 0.661

**C1CC[C@@H]2[C@@H](CC1)O[C@@H]2C[C@@H]1CCCSCC1, C15H26OS**

Harmonic vibrations (cm^-1): 19, 38, 60, 76, 122, 138, 170, 184, 200, 226, 256, 274, 278, 321, 324, 335, 369, 381, 413, 444, 486, 493, 500, 532, 587, 669, 707, 721, 755, 775, 816, 824, 833, 843, 863, 867, 899, 913, 940, 944, 964, 973, 983, 1014, 1036, 1038, 1050, 1054, 1070, 1083, 1103, 1111, 1122, 1142, 1155, 1168, 1169, 1190, 1208, 1216, 1227, 1232, 1240, 1256, 1270, 1277, 1288, 1294, 1295, 1313, 1322, 1336, 1339, 1347, 1355, 1366, 1369, 1375, 1385, 1387, 1388, 1399, 1405, 1414, 1418, 1447, 1462, 1468, 1470, 1485, 1488, 1488, 1493, 1499, 1504, 1509, 1511, 2980, 3001, 3004, 3008, 3019, 3019, 3021, 3026, 3029, 3032, 3033, 3037, 3039, 3047, 3053, 3060, 3063, 3067, 3069, 3073, 3077, 3084, 3089, 3095, 3103, 3107
Zero-point energy: 1028 kJ/mol
Entropy at 298.15 K (vibrations below 60 cm^-1 counted as 60): 539.0 J/(mol K)
Rotational constants (GHz): 1.171, 0.167, 0.153

**C1CC[C@@H]2[C@@H](CC1)O[C@@H]2C[C@H]1CCCSCC1, C15H26OS**

Harmonic vibrations (cm^-1): 28, 42, 43, 99, 107, 142, 143, 193, 209, 221, 271, 276, 293, 308, 324, 343, 374, 381, 423, 453, 483, 498, 505, 536, 585, 680, 702, 714, 745, 770, 796, 833, 839, 849, 865, 877, 899, 913, 931, 946, 965, 968, 998, 1014, 1035, 1039, 1051, 1057, 1068, 1096, 1100, 1111, 1125, 1128, 1150, 1168, 1181, 1187, 1202, 1210, 1224, 1235, 1243, 1256, 1269, 1277, 1289, 1298, 1300, 1310, 1320, 1327, 1333, 1348, 1351, 1369, 1370, 1375, 1385, 1385, 1388, 1398, 1407, 1410, 1423, 1446, 1461, 1471, 1474, 1484, 1488, 1490, 1493, 1499, 1502, 1504, 1511, 2984, 3006, 3008, 3017, 3019, 3020, 3024, 3028, 3032, 3033, 3035, 3039, 3048, 3050, 3055, 3060, 3066, 3068, 3071, 3072, 3076, 3078, 3084, 3090, 3095, 3105
Zero-point energy: 1028 kJ/mol
Entropy at 298.15 K (vibrations below 60 cm^-1 counted as 60): 537.5 J/(mol K)
Rotational constants (GHz): 1.147, 0.163, 0.159